Electron affinities of radicals (calculated, isolated molecules, 298.15 K, ±2 kJ/mol):

| radical | anion | electron affinity (kJ/mol) |
| --- | --- | --- |
| C[C](N)C(=O)NCCC(C)=O | CC(=O)CCNC(=O)[C-](C)N | 111.9 |
| CC(=O)CNC(=O)[C](N)C(C)(C)C | CC(=O)CNC(=O)[C-](N)C(C)(C)C | 123.4 |
| CC(=O)C[C](N)C(=O)NCCN | CC(=O)C[C-](N)C(=O)NCCN | 130.4 |
| CC(=O)CNC(=O)C([NH])C(C)(C)C | CC(=O)CNC(=O)C([NH-])C(C)(C)C | 181.4 |
| CC(=O)[CH]NC(=O)C(N)C(C)(C)C | CC(=O)[CH-]NC(=O)C(N)C(C)(C)C | 187.7 |
| CC(=O)[CH]NC(=O)C(N)C(=O)O | CC(=O)[CH-]NC(=O)C(N)C(=O)O | 226.5 |
| CC(=O)CNC(=O)[C](N)C(=O)O | CC(=O)CNC(=O)[C-](N)C(=O)O | 232.2 |
| CC(=O)[CH]CNC(=O)C(C)N | CC(=O)[CH-]CNC(=O)C(C)N | 233.3 |
| [CH2]C(=O)CNC(=O)C(N)C(C)(C)C | [CH2-]C(=O)CNC(=O)C(N)C(C)(C)C | 239.1 |
| [CH2]C(=O)CCNC(=O)C(C)N | [CH2-]C(=O)CCNC(=O)C(C)N | 241.9 |
| [CH2]C(=O)CNC(=O)C(N)C(=O)O | [CH2-]C(=O)CNC(=O)C(N)C(=O)O | 242.0 |
| [CH2]C(=O)CC(N)C(=O)NCCN | [CH2-]C(=O)CC(N)C(=O)NCCN | 253.4 |
| CC(=O)[CH]C(N)C(=O)NCCN | CC(=O)[CH-]C(N)C(=O)NCCN | 255.4 |
| CC(=O)CC[N]C(=O)C(C)N | CC(=O)CC[N-]C(=O)C(C)N | 306.6 |
| CC(=O)CC(N)C(=O)[N]CCN | CC(=O)CC(N)C(=O)[N-]CCN | 313.3 |
| CC(=O)C[N]C(=O)C(N)C(C)(C)C | CC(=O)C[N-]C(=O)C(N)C(C)(C)C | 321.6 |
| CC(=O)C[N]C(=O)C(N)C(=O)O | CC(=O)C[N-]C(=O)C(N)C(=O)O | 401.0 |